# Enthalpies of isomers (computed, isolated molecules, 298.15 K)

## C15H18O (±0.3 kcal/mol)

{"isomer": "O=C1CC[C@H](C2CC2)C[C@H]1c1ccccc1", "enthalpy_above_the_lowest_of_these_kcal_per_mol": 0.2}
{"isomer": "O=C1CC[C@H](C2CC2)C[C@@H]1c1ccccc1", "enthalpy_above_the_lowest_of_these_kcal_per_mol": 0.0}

## C15H21N3O4S2 (±0.3 kcal/mol)

{"isomer": "Nc1cc(CC(=O)[C@]2([C@@H](CO)[N+](=O)[O-])CCCNSC2)ccc1S", "enthalpy_above_the_lowest_of_these_kcal_per_mol": 2.4}
{"isomer": "Nc1cc(CC(=O)[C@]2([C@H](CO)[N+](=O)[O-])CCCNSC2)ccc1S", "enthalpy_above_the_lowest_of_these_kcal_per_mol": 0.0}

## C8H13ClN2O2 (±0.2 kcal/mol)

{"isomer": "N#C[C@]1(C[C@H](Cl)OCO)CCCN1", "enthalpy_above_the_lowest_of_these_kcal_per_mol": 0.7}
{"isomer": "N#C[C@]1(C[C@@H](Cl)OCO)CCCN1", "enthalpy_above_the_lowest_of_these_kcal_per_mol": 0.0}

## C10H10ClN (±0.2 kcal/mol)

{"isomer": "C=C(/C=C\\Cl)c1ccc(N)cc1", "enthalpy_above_the_lowest_of_these_kcal_per_mol": 1.6}
{"isomer": "C=C(/C=C/Cl)c1ccc(N)cc1", "enthalpy_above_the_lowest_of_these_kcal_per_mol": 0.0}

## C7H12O (±0.18 kcal/mol)

{"isomer": "C=CC/C=C\\COC", "enthalpy_above_the_lowest_of_these_kcal_per_mol": 1.5}
{"isomer": "C=CC/C=C/COC", "enthalpy_above_the_lowest_of_these_kcal_per_mol": 0.0}

## C13H11NO2 (±0.7 kcal/mol)

{"isomer": "CC#CCOC(=O)Cc1ccc(C#N)cc1", "enthalpy_above_the_lowest_of_these_kcal_per_mol": 27.6}
{"isomer": "CC#CCC(=O)OCc1ccc(C#N)cc1", "enthalpy_above_the_lowest_of_these_kcal_per_mol": 27.3}
{"isomer": "N#Cc1ccc(COCc2ccco2)cc1", "enthalpy_above_the_lowest_of_these_kcal_per_mol": 22.2}
{"isomer": "C#C[C@H]1C(=O)NC(=O)[C@@H]1Cc1ccccc1", "enthalpy_above_the_lowest_of_these_kcal_per_mol": 6.1}
{"isomer": "C#CC[C@H]1C(=O)NC(=O)[C@@H]1c1ccccc1", "enthalpy_above_the_lowest_of_these_kcal_per_mol": 4.8}
{"isomer": "N#Cc1ccc([C@H]2CC[C@@H](C=O)C2=O)cc1", "enthalpy_above_the_lowest_of_these_kcal_per_mol": 0.0}